**Electron affinities of radicals, calculated (gas phase, 298.15 K, machine-learned potential, ±0.5 kcal/mol)**

radical	anion	electron affinity (kcal/mol)
COC(=O)[C](Cl)Cl	COC(=O)[C-](Cl)Cl	47.1
CN(C=O)CCC[O]	CN(C=O)CCC[O-]	52.9
[CH2]S(=O)(=O)c1cccc(CCCC)c1	[CH2-]S(=O)(=O)c1cccc(CCCC)c1	54.3
[O]CCC[N+](=O)[O-]	O=[N+]([O-])CCC[O-]	56.5
Cc1ccc(C(C)(C)C)cc1Oc1ccc(C=O)nc1[NH]	Cc1ccc(C(C)(C)C)cc1Oc1ccc(C=O)nc1[NH-]	60.9
CN(C)C[N]C(=O)C(N)[N+](=O)[O-]	CN(C)C[N-]C(=O)C(N)[N+](=O)[O-]	80.9